## Calculated interaction energies (gas phase, molecules kept rigid in the shapes that they have in contact, zero with the same shapes far apart, from a machine-learned potential, ±0.004 eV)

### C#CCCC#C and toluene (Cc1ccccc1), C···C

{"distance_angstrom": 3.15, "energy_ev": -0.109}
{"distance_angstrom": 3.35, "energy_ev": -0.205}
{"distance_angstrom": 3.55, "energy_ev": -0.227}
{"distance_angstrom": 3.75, "energy_ev": -0.214}
{"distance_angstrom": 3.95, "energy_ev": -0.187}
{"distance_angstrom": 4.25, "energy_ev": -0.143}
{"distance_angstrom": 4.55, "energy_ev": -0.106}
{"distance_angstrom": 5.05, "energy_ev": -0.062}
{"distance_angstrom": 5.55, "energy_ev": -0.036}
{"distance_angstrom": 6.55, "energy_ev": -0.014}
{"distance_angstrom": 7.55, "energy_ev": -0.006}
{"distance_angstrom": 9.55, "energy_ev": -0.001}

### ethylene oxide (C1CO1) and hydrogen peroxide (OO), O···H

{"distance_angstrom": 1.42, "energy_ev": -0.057}
{"distance_angstrom": 1.62, "energy_ev": -0.314}
{"distance_angstrom": 1.82, "energy_ev": -0.366}
{"distance_angstrom": 2.02, "energy_ev": -0.339}
{"distance_angstrom": 2.22, "energy_ev": -0.287}
{"distance_angstrom": 2.52, "energy_ev": -0.209}
{"distance_angstrom": 2.82, "energy_ev": -0.149}
{"distance_angstrom": 3.32, "energy_ev": -0.086}
{"distance_angstrom": 3.82, "energy_ev": -0.052}
{"distance_angstrom": 4.82, "energy_ev": -0.022}
{"distance_angstrom": 5.82, "energy_ev": -0.011}
{"distance_angstrom": 7.82, "energy_ev": -0.004}

### N[SiH2]CCCO and hydrogen cyanide (C#N), N···H

{"distance_angstrom": 1.71, "energy_ev": -0.206}
{"distance_angstrom": 1.91, "energy_ev": -0.338}
{"distance_angstrom": 2.11, "energy_ev": -0.369}
{"distance_angstrom": 2.31, "energy_ev": -0.352}
{"distance_angstrom": 2.51, "energy_ev": -0.315}
{"distance_angstrom": 2.81, "energy_ev": -0.251}
{"distance_angstrom": 3.11, "energy_ev": -0.193}
{"distance_angstrom": 3.61, "energy_ev": -0.121}
{"distance_angstrom": 4.11, "energy_ev": -0.074}
{"distance_angstrom": 5.11, "energy_ev": -0.029}
{"distance_angstrom": 6.11, "energy_ev": -0.011}
{"distance_angstrom": 8.11, "energy_ev": -0.002}

### C=CC[SiH3] and bromomethane (CBr), Si···Br

{"distance_angstrom": 3.69, "energy_ev": -0.097}
{"distance_angstrom": 3.89, "energy_ev": -0.136}
{"distance_angstrom": 4.09, "energy_ev": -0.146}
{"distance_angstrom": 4.29, "energy_ev": -0.140}
{"distance_angstrom": 4.49, "energy_ev": -0.127}
{"distance_angstrom": 4.79, "energy_ev": -0.103}
{"distance_angstrom": 5.09, "energy_ev": -0.081}
{"distance_angstrom": 5.59, "energy_ev": -0.051}
{"distance_angstrom": 6.09, "energy_ev": -0.032}
{"distance_angstrom": 7.09, "energy_ev": -0.013}
{"distance_angstrom": 8.09, "energy_ev": -0.006}
{"distance_angstrom": 10.09, "energy_ev": -0.002}